# Electron affinities of radicals, calculated (isolated molecules, 298.15 K, ±2 kJ/mol)

radical	anion	electron affinity (kJ/mol)
[CH2]S(=O)(=O)c1cc(C(N)=O)cc(S)n1	[CH2-]S(=O)(=O)c1cc(C(N)=O)cc(S)n1	263
CS(=O)(=O)c1cc(C([NH])=O)cc(S)n1	CS(=O)(=O)c1cc(C([NH-])=O)cc(S)n1	365
CS(=O)(=O)c1cc(C(N)=O)cc([S])n1	CS(=O)(=O)c1cc(C(N)=O)cc([S-])n1	329